Conformers (calculated, gas phase, atoms numbered as in the SMILES, hydrogens last, ±0.1 kcal/mol)

Cc1nc(CCCc2nnc[nH]2)ccc1/C=N/O:

{"conformer": "1", "shape": "N3-C4-C5-C6 95°; C4-C5-C6-C7 -59°; C5-C6-C7-C8 -60°; C6-C7-C8-N9 -101°; C14-C15-C16-N17 1°; hydrogen bond N12-H···N3 2.00 Å", "energy_above_the_lowest_kcal_per_mol": 0.00}
{"conformer": "2", "shape": "N3-C4-C5-C6 95°; C4-C5-C6-C7 -58°; C5-C6-C7-C8 -60°; C6-C7-C8-N9 -102°; C14-C15-C16-N17 -177°; hydrogen bond N12-H···N3 1.99 Å", "energy_above_the_lowest_kcal_per_mol": 0.46}
{"conformer": "3", "shape": "N3-C4-C5-C6 57°; C4-C5-C6-C7 -138°; C5-C6-C7-C8 66°; C6-C7-C8-N9 -174°; C14-C15-C16-N17 -179°; hydrogen bond N12-H···N3 1.97 Å", "energy_above_the_lowest_kcal_per_mol": 2.91}

Cc1nc(CCCc2nnc[nH]2)ccc1/C=N\O:

{"conformer": "1", "shape": "N3-C4-C5-C6 95°; C4-C5-C6-C7 -58°; C5-C6-C7-C8 -60°; C6-C7-C8-N9 -103°; C14-C15-C16-N17 28°; hydrogen bond N12-H···N3 1.99 Å", "energy_above_the_lowest_kcal_per_mol": 0.00}
{"conformer": "2", "shape": "N3-C4-C5-C6 93°; C4-C5-C6-C7 -59°; C5-C6-C7-C8 -60°; C6-C7-C8-N9 -101°; C14-C15-C16-N17 123°; hydrogen bond N12-H···N3 1.99 Å", "energy_above_the_lowest_kcal_per_mol": 0.44}
{"conformer": "3", "shape": "N3-C4-C5-C6 62°; C4-C5-C6-C7 79°; C5-C6-C7-C8 -55°; C6-C7-C8-N9 124°; C14-C15-C16-N17 41°", "energy_above_the_lowest_kcal_per_mol": 2.82}
{"conformer": "4", "shape": "N3-C4-C5-C6 119°; C4-C5-C6-C7 -57°; C5-C6-C7-C8 80°; C6-C7-C8-N9 69°; C14-C15-C16-N17 38°", "energy_above_the_lowest_kcal_per_mol": 3.90}